Conformers (computed, gas phase, atoms numbered as in the SMILES, hydrogens last, from a machine-learned potential, ±0.4 kJ/mol)

C#CC[C@@H]1CC[C@@H](B(O)O)C1

conformer: shape, ΔE (kJ/mol)
1: C2-C3-C4-C5 63°; C6-C7-B8-O9 -132°; C7-B8-O9-H21 1°; C7-B8-O10-H22 178°, 0.0
2: C2-C3-C4-C5 -179°; C6-C7-B8-O9 140°; C7-B8-O9-H21 -1°; C7-B8-O10-H22 -179°, 2.1
3: C2-C3-C4-C5 55°; C6-C7-B8-O9 118°; C7-B8-O9-H21 180°; C7-B8-O10-H22 0°, 2.6
4: C2-C3-C4-C5 -176°; C6-C7-B8-O9 -124°; C7-B8-O9-H21 -179°; C7-B8-O10-H22 180°, 12.8

C#C[C@@H]1CCCC[C@H]1OC

1: C7-C8-O9-C10 -68°; C2 on C3 axial; O9 on C8 axial, 0.0
2: C7-C8-O9-C10 -158°; C2 on C3 axial; O9 on C8 axial, 0.7
3: C7-C8-O9-C10 -85°; C2 on C3 equatorial; O9 on C8 equatorial, 3.0
4: C7-C8-O9-C10 74°; C2 on C3 equatorial; O9 on C8 equatorial, 9.6
5: C7-C8-O9-C10 -172°, 23.3